Conformers, computed (isolated molecules, atoms numbered as in the SMILES, hydrogens last, from a machine-learned potential, ±0.4 kJ/mol)

O[C@H](/C=C/[C@@H]1CO1)C(F)F

conformer: shape | ΔE (kJ/mol)
1: H11-O1-C2-C3 58°; O1-C2-C3-C4 8°; C3-C4-C5-C6 68°; O1-C2-C8-F9 66° | 0.00
2: H11-O1-C2-C3 177°; O1-C2-C3-C4 132°; C3-C4-C5-C6 69°; O1-C2-C8-F9 -173° | 0.67
3: H11-O1-C2-C3 70°; O1-C2-C3-C4 5°; C3-C4-C5-C6 70°; O1-C2-C8-F9 -62° | 3.38
4: H11-O1-C2-C3 170°; O1-C2-C3-C4 124°; C3-C4-C5-C6 68°; O1-C2-C8-F9 -56° | 4.79
5: H11-O1-C2-C3 -154°; O1-C2-C3-C4 4°; C3-C4-C5-C6 69°; O1-C2-C8-F9 68° | 9.25

O[C@H](/C=C\[C@H]1CO1)C(F)F

1: H11-O1-C2-C3 -180°; O1-C2-C3-C4 154°; C3-C4-C5-C6 145°; O1-C2-C8-F9 -174° | 0.00
2: H11-O1-C2-C3 51°; O1-C2-C3-C4 -29°; C3-C4-C5-C6 -77°; O1-C2-C8-F9 69°; hydrogen bond O1-H···O7 1.74 Å | 0.18
3: H11-O1-C2-C3 -71°; O1-C2-C3-C4 80°; C3-C4-C5-C6 -96°; O1-C2-C8-F9 69°; hydrogen bond O1-H···O7 2.00 Å | 1.29
4: H11-O1-C2-C3 -74°; O1-C2-C3-C4 79°; C3-C4-C5-C6 -95°; O1-C2-C8-F9 174°; hydrogen bond O1-H···O7 2.00 Å | 3.31
5: H11-O1-C2-C3 173°; O1-C2-C3-C4 161°; C3-C4-C5-C6 -65°; O1-C2-C8-F9 -55° | 4.41

FC(F)(F)c1nccc(Cc2ccccc2)n1

1: F1-C2-C5-N6 -121°; C8-C9-C10-C11 -86°; C9-C10-C11-C12 -66° | 0.00
2: F1-C2-C5-N6 10°; C8-C9-C10-C11 96°; C9-C10-C11-C12 -108° | 0.41
3: F1-C2-C5-N6 -110°; C8-C9-C10-C11 -71°; C9-C10-C11-C12 106° | 0.68
4: F1-C2-C5-N6 -118°; C8-C9-C10-C11 -52°; C9-C10-C11-C12 115° | 0.87
5: F1-C2-C5-N6 -147°; C8-C9-C10-C11 -63°; C9-C10-C11-C12 -66° | 1.27

O=C(Nc1cc(CCO)c2nncnc2n1)n1ncnn1

1: O1-C2-N3-C4 1°; C2-N3-C4-C5 -2°; C5-C6-C7-C8 94°; C6-C7-C8-O9 55°; C7-C8-O9-H28 39°; hydrogen bond O9-H···N11 2.24 Å | 0.00
2: O1-C2-N3-C4 -1°; C2-N3-C4-C5 1°; C5-C6-C7-C8 117°; C6-C7-C8-O9 93°; C7-C8-O9-H28 -48°; hydrogen bond O9-H···N11 1.97 Å | 1.72
3: O1-C2-N3-C4 -1°; C2-N3-C4-C5 0°; C5-C6-C7-C8 115°; C6-C7-C8-O9 92°; C7-C8-O9-H28 -46°; hydrogen bond O9-H···N11 1.96 Å | 1.93
4: O1-C2-N3-C4 1°; C2-N3-C4-C5 0°; C5-C6-C7-C8 99°; C6-C7-C8-O9 -60°; C7-C8-O9-H28 -72° | 4.54
5: O1-C2-N3-C4 0°; C2-N3-C4-C5 1°; C5-C6-C7-C8 -101°; C6-C7-C8-O9 179°; C7-C8-O9-H28 72° | 5.49

O=C1OC[C@H](c2ccc(Cl)cc2)[C@H]1F

1: C4-C5-C6-C7 -56° | 0.00
2: C4-C5-C6-C7 -32° | 0.51

CN(C)CC(=S)B(O)O

1: C1-N2-C4-C5 -166°; N2-C4-C5-S6 -145°; C4-C5-B7-O8 -11°; C5-B7-O8-H18 -5°; C5-B7-O9-H19 1°; hydrogen bond O8-H···N2 1.86 Å | 0.00
2: C1-N2-C4-C5 83°; N2-C4-C5-S6 -109°; C4-C5-B7-O8 19°; C5-B7-O8-H18 178°; C5-B7-O9-H19 -2° | 15.82
3: C1-N2-C4-C5 67°; N2-C4-C5-S6 -89°; C4-C5-B7-O8 -170°; C5-B7-O8-H18 -2°; C5-B7-O9-H19 178° | 19.72
4: C1-N2-C4-C5 172°; N2-C4-C5-S6 -80°; C4-C5-B7-O8 3°; C5-B7-O8-H18 -1°; C5-B7-O9-H19 -1° | 37.53